Bond dissociation enthalpy by substituent, calculated (gas phase, 298.15 K, from a machine-learned potential, ±0.5 kcal/mol)

substituent,molecule,product,bond dissociation enthalpy (kcal/mol)
tert-butyl,CC(C)(C)CC(C)(C)Cl,[CH2]C(C)(Cl)CC(C)(C)C + [H],100.5
dimethylamino,CN(C)CC(C)(C)Cl,[CH2]C(C)(Cl)CN(C)C + [H],101.5
vinyl,C=CCC(C)(C)Cl,[CH2]C(C)(Cl)CC=C + [H],101.5
ethyl,CCCC(C)(C)Cl,[CH2]C(C)(Cl)CCC + [H],101.6
isopropyl,CC(C)CC(C)(C)Cl,[CH2]C(C)(Cl)CC(C)C + [H],101.6
mercapto,CC(C)(Cl)CS,[CH2]C(C)(Cl)CS + [H],101.6
methyl,CCC(C)(C)Cl,[CH2]C(C)(Cl)CC + [H],101.7
aminomethyl,CC(C)(Cl)CCN,[CH2]C(C)(Cl)CCN + [H],101.7
benzyl,CC(C)(Cl)CCc1ccccc1,[CH2]C(C)(Cl)CCc1ccccc1 + [H],101.8
nitro,CC(C)(Cl)C[N+](=O)[O-],[CH2]C(C)(Cl)C[N+](=O)[O-] + [H],102.0
formyl,CC(C)(Cl)CC=O,[CH2]C(C)(Cl)CC=O + [H],102.0
acetoxy,CC(=O)OCC(C)(C)Cl,[CH2]C(C)(Cl)COC(C)=O + [H],102.1